# Conformers, calculated (isolated molecules, atoms numbered as in the SMILES, hydrogens last, machine-learned potential, ±0.004 eV)

## CO[C@]1([C@@H](CN)CO)C[C@@]1(Cl)OC(F)(F)F

conformer: shape | ΔE (eV)
1: C1-O2-C3-C4 -71°; O2-C3-C4-C5 -60°; C3-C4-C5-N6 69°; C4-C5-N6-H23 172°; C3-C4-C7-O8 47°; hydrogen bond N6-H···O2 2.27 Å; hydrogen bond O8-H···O12 2.23 Å | 0.000
2: C1-O2-C3-C4 -73°; O2-C3-C4-C5 -53°; C3-C4-C5-N6 -61°; C4-C5-N6-H23 75°; C3-C4-C7-O8 45°; hydrogen bond O8-H···O12 2.14 Å | 0.012
3: C1-O2-C3-C4 -77°; O2-C3-C4-C5 -66°; C3-C4-C5-N6 -175°; C4-C5-N6-H23 -166°; C3-C4-C7-O8 160°; hydrogen bond O8-H···N6 2.01 Å | 0.021
4: C1-O2-C3-C4 111°; O2-C3-C4-C5 -67°; C3-C4-C5-N6 -66°; C4-C5-N6-H23 -168°; C3-C4-C7-O8 -72°; hydrogen bond O8-H···O2 2.07 Å | 0.028
5: C1-O2-C3-C4 117°; O2-C3-C4-C5 -65°; C3-C4-C5-N6 -67°; C4-C5-N6-H23 -167°; C3-C4-C7-O8 174° | 0.066

## CO[C@]1(C(F)(F)B(O)O)NCC[C@H](F)[C@H]1[C@H](C)OCc1conn1

1: C1-O2-C3-C4 -75°; O2-C3-C4-F5 81°; C3-C4-B7-O8 -49°; C4-B7-O8-H28 11°; C4-B7-O9-H29 -1°; O2 on C3 axial; C4 on C3 equatorial; F14 on C13 axial; C16 on C15 axial; hydrogen bond O8-H···N10 1.97 Å; hydrogen bond N10-H···O18 2.17 Å | 0.000
2: C1-O2-C3-C4 74°; O2-C3-C4-F5 -79°; C3-C4-B7-O8 -33°; C4-B7-O8-H28 13°; C4-B7-O9-H29 173°; O2 on C3 equatorial; C4 on C3 axial; F14 on C13 equatorial; C16 on C15 equatorial; hydrogen bond O8-H···O2 1.93 Å | 0.021
3: C1-O2-C3-C4 78°; O2-C3-C4-F5 -172°; C3-C4-B7-O8 154°; C4-B7-O8-H28 -14°; C4-B7-O9-H29 0°; O2 on C3 axial; C4 on C3 equatorial; F14 on C13 axial; C16 on C15 axial; hydrogen bond O9-H···O2 1.97 Å | 0.134
4: C1-O2-C3-C4 76°; O2-C3-C4-F5 -167°; C3-C4-B7-O8 -17°; C4-B7-O8-H28 -177°; C4-B7-O9-H29 -4°; O2 on C3 axial; C4 on C3 equatorial; F14 on C13 axial; C16 on C15 axial | 0.210
5: C1-O2-C3-C4 81°; O2-C3-C4-F5 151°; C3-C4-B7-O8 -106°; C4-B7-O8-H28 -3°; C4-B7-O9-H29 176°; O2 on C3 equatorial; C4 on C3 axial; F14 on C13 equatorial; C16 on C15 equatorial | 0.256

## CO[C@]1(C(F)(F)B(O)O)NCC[C@H](F)[C@H]1[C@@H](C)OCc1conn1

1: C1-O2-C3-C4 71°; O2-C3-C4-F5 55°; C3-C4-B7-O8 -150°; C4-B7-O8-H28 4°; C4-B7-O9-H29 -11°; O2 on C3 axial; C4 on C3 equatorial; F14 on C13 axial; C16 on C15 axial; hydrogen bond O9-H···N10 1.96 Å | 0.000
2: C1-O2-C3-C4 130°; O2-C3-C4-F5 -166°; C3-C4-B7-O8 -64°; C4-B7-O8-H28 -178°; C4-B7-O9-H29 -6°; O2 on C3 axial; C4 on C3 equatorial; F14 on C13 axial; C16 on C15 axial | 0.167
3: C1-O2-C3-C4 164°; O2-C3-C4-F5 170°; C3-C4-B7-O8 -125°; C4-B7-O8-H28 0°; C4-B7-O9-H29 -8°; O2 on C3 equatorial; C4 on C3 axial; F14 on C13 equatorial; C16 on C15 equatorial; hydrogen bond O9-H···O2 2.10 Å | 0.247
4: C1-O2-C3-C4 -178°; O2-C3-C4-F5 -176°; C3-C4-B7-O8 123°; C4-B7-O8-H28 179°; C4-B7-O9-H29 -177°; O2 on C3 equatorial; C4 on C3 axial; F14 on C13 equatorial; C16 on C15 equatorial; hydrogen bond N10-H···O9 2.14 Å | 0.586

## CO[C@]1(C(F)(F)C#N)CN[C@](C)(NO)OC1

1: C1-O2-C3-C4 -93°; O2-C3-C4-F5 69°; N10-C11-N13-O14 -57°; C11-N13-O14-H27 126°; O2 on C3 axial; C4 on C3 equatorial; C12 on C11 axial; N13 on C11 equatorial | 0.000
2: C1-O2-C3-C4 -100°; O2-C3-C4-F5 -176°; N10-C11-N13-O14 172°; C11-N13-O14-H27 106°; O2 on C3 axial; C4 on C3 equatorial; C12 on C11 axial; N13 on C11 equatorial | 0.060
3: C1-O2-C3-C4 84°; O2-C3-C4-F5 173°; N10-C11-N13-O14 175°; C11-N13-O14-H27 101°; O2 on C3 axial; C4 on C3 equatorial; C12 on C11 axial; N13 on C11 equatorial | 0.131
4: C1-O2-C3-C4 171°; O2-C3-C4-F5 63°; N10-C11-N13-O14 -56°; C11-N13-O14-H27 128°; O2 on C3 axial; C4 on C3 equatorial; C12 on C11 axial; N13 on C11 equatorial | 0.135
5: C1-O2-C3-C4 173°; O2-C3-C4-F5 177°; N10-C11-N13-O14 -56°; C11-N13-O14-H27 128°; O2 on C3 axial; C4 on C3 equatorial; C12 on C11 axial; N13 on C11 equatorial | 0.141